**Bond lengths and angles, computed (gas phase, atoms numbered as in the SMILES, hydrogens last)**

**CC(C)(C)/C=C\C(=O)OCCC(=O)O**

bond: length (Å)
C1-C2: 1.532
C2-C3: 1.532
C2-C4: 1.531
C2-C5: 1.515
C5=C6: 1.342
C6-C7: 1.475
C7=O8: 1.208
C7-O9: 1.351
O9-C10: 1.434
C10-C11: 1.515
C11-C12: 1.501
C12=O13: 1.203
C12-O14: 1.347
C1-H15: 1.086
C1-H16: 1.091
C1-H17: 1.091
C3-H18: 1.086
C3-H19: 1.091
C3-H20: 1.091
C4-H21: 1.091
C4-H22: 1.090
C4-H23: 1.091
C5-H24: 1.087
C6-H25: 1.081
C10-H26: 1.087
C10-H27: 1.085
C11-H28: 1.088
C11-H29: 1.091
O14-H30: 0.966

angle: value (degrees)
C1-C2-C3: 110.4
C1-C2-C4: 108.5
C1-C2-C5: 111.0
C3-C2-C4: 108.5
C3-C2-C5: 110.8
C4-C2-C5: 107.5
C2-C5-C6: 132.4
C5-C6-C7: 128.5
C6-C7-O8: 128.1
C6-C7-O9: 109.2
O8-C7-O9: 122.7
C7-O9-C10: 115.5
O9-C10-C11: 110.6
C10-C11-C12: 111.0

**CC(C)(C)/C=C\C(=O)OCCCO**

bond: length (Å)
C1-C2: 1.533
C2-C3: 1.531
C2-C4: 1.531
C2-C5: 1.515
C5=C6: 1.342
C6-C7: 1.474
C7=O8: 1.213
C7-O9: 1.341
O9-C10: 1.442
C10-C11: 1.514
C11-C12: 1.522
C12-O13: 1.412
C1-H14: 1.091
C1-H15: 1.086
C1-H16: 1.091
C3-H17: 1.091
C3-H18: 1.091
C3-H19: 1.086
C4-H20: 1.091
C4-H21: 1.090
C4-H22: 1.091
C5-H23: 1.087
C6-H24: 1.081
C10-H25: 1.087
C10-H26: 1.086
C11-H27: 1.092
C11-H28: 1.092
C12-H29: 1.089
C12-H30: 1.095
O13-H31: 0.964

angle: value (degrees)
C1-C2-C3: 110.5
C1-C2-C4: 108.6
C1-C2-C5: 110.4
C3-C2-C4: 108.2
C3-C2-C5: 111.7
C4-C2-C5: 107.4
C2-C5-C6: 132.5
C5-C6-C7: 128.3
C6-C7-O8: 126.9
C6-C7-O9: 109.5
O8-C7-O9: 123.5
C7-O9-C10: 117.2
O9-C10-C11: 111.3
C10-C11-C12: 114.1

**CC(C)(C)/C=C\C(=O)OC[Si](C)(C)C**

bond: length (Å)
C1-C2: 1.531
C2-C3: 1.532
C2-C4: 1.532
C2-C5: 1.515
C5=C6: 1.342
C6-C7: 1.476
C7=O8: 1.212
C7-O9: 1.339
O9-C10: 1.449
C10-Si11: 1.909
Si11-C12: 1.871
Si11-C13: 1.862
Si11-C14: 1.866
C1-H15: 1.091
C1-H16: 1.091
C1-H17: 1.090
C3-H18: 1.086
C3-H19: 1.091
C3-H20: 1.091
C4-H21: 1.091
C4-H22: 1.091
C4-H23: 1.086
C5-H24: 1.086
C6-H25: 1.081
C10-H26: 1.092
C10-H27: 1.089
C12-H28: 1.092
C12-H29: 1.091
C12-H30: 1.091
C13-H31: 1.091
C13-H32: 1.088
C13-H33: 1.091
C14-H34: 1.091
C14-H35: 1.091
C14-H36: 1.090

angle: value (degrees)
C1-C2-C3: 108.4
C1-C2-C4: 108.6
C1-C2-C5: 107.5
C3-C2-C4: 110.4
C3-C2-C5: 111.3
C4-C2-C5: 110.7
C2-C5-C6: 132.3
C5-C6-C7: 128.4
C6-C7-O8: 127.7
C6-C7-O9: 109.8
O8-C7-O9: 122.5
C7-O9-C10: 114.8
O9-C10-Si11: 114.6
C10-Si11-C12: 106.0

**CC(C)(C)COC(=O)/C=C\Cc1ccccc1**

bond: length (Å)
C1-C2: 1.526
C2-C3: 1.527
C2-C4: 1.526
C2-C5: 1.519
C5-O6: 1.436
O6-C7: 1.344
C7=O8: 1.209
C7-C9: 1.477
C9=C10: 1.338
C10-C11: 1.500
C11-C12: 1.511
C12:C13: 1.396
C13:C14: 1.389
C14:C15: 1.392
C15:C16: 1.389
C16:C17: 1.392
C17:C12: 1.393
C1-H18: 1.091
C1-H19: 1.090
C1-H20: 1.089
C3-H21: 1.091
C3-H22: 1.090
C3-H23: 1.091
C4-H24: 1.091
C4-H25: 1.090
C4-H26: 1.089
C5-H27: 1.091
C5-H28: 1.091
C9-H29: 1.081
C10-H30: 1.085
C11-H31: 1.091
C11-H32: 1.085
C13-H33: 1.082
C14-H34: 1.081
C15-H35: 1.081
C16-H36: 1.081
C17-H37: 1.083

angle: value (degrees)
C1-C2-C3: 109.7
C1-C2-C4: 110.1
C1-C2-C5: 110.1
C3-C2-C4: 109.7
C3-C2-C5: 107.0
C4-C2-C5: 110.1
C2-C5-O6: 108.8
C5-O6-C7: 115.1
O6-C7-O8: 123.0
O6-C7-C9: 109.9
O8-C7-C9: 127.1
C7-C9-C10: 125.2
C9-C10-C11: 128.1
C10-C11-C12: 110.0

**CC(C)(C)COC(=O)/C=C/F**

bond: length (Å)
C1-C2: 1.526
C2-C3: 1.527
C2-C4: 1.526
C2-C5: 1.519
C5-O6: 1.438
O6-C7: 1.341
C7=O8: 1.207
C7-C9: 1.474
C9=C10: 1.327
C10-F11: 1.331
C1-H12: 1.089
C1-H13: 1.091
C1-H14: 1.090
C3-H15: 1.091
C3-H16: 1.091
C3-H17: 1.090
C4-H18: 1.091
C4-H19: 1.089
C4-H20: 1.090
C5-H21: 1.091
C5-H22: 1.091
C9-H23: 1.078
C10-H24: 1.079

angle: value (degrees)
C1-C2-C3: 109.7
C1-C2-C4: 110.1
C1-C2-C5: 110.2
C3-C2-C4: 109.7
C3-C2-C5: 107.0
C4-C2-C5: 110.1
C2-C5-O6: 108.8
C5-O6-C7: 115.0
O6-C7-O8: 124.0
O6-C7-C9: 110.5
O8-C7-C9: 125.5
C7-C9-C10: 118.4
C9-C10-F11: 121.5

**CC(C)(C)COC(=O)/C=C/N**

bond: length (Å)
C1-C2: 1.526
C2-C3: 1.526
C2-C4: 1.527
C2-C5: 1.520
C5-O6: 1.433
O6-C7: 1.350
C7=O8: 1.211
C7-C9: 1.460
C9=C10: 1.344
C10-N11: 1.365
C1-H12: 1.091
C1-H13: 1.091
C1-H14: 1.089
C3-H15: 1.091
C3-H16: 1.089
C3-H17: 1.091
C4-H18: 1.090
C4-H19: 1.091
C4-H20: 1.091
C5-H21: 1.091
C5-H22: 1.091
C9-H23: 1.080
C10-H24: 1.082
N11-H25: 1.002
N11-H26: 1.003

angle: value (degrees)
C1-C2-C3: 110.0
C1-C2-C4: 109.7
C1-C2-C5: 110.1
C3-C2-C4: 109.7
C3-C2-C5: 110.2
C4-C2-C5: 107.2
C2-C5-O6: 108.7
C5-O6-C7: 115.1
O6-C7-O8: 122.9
O6-C7-C9: 110.8
O8-C7-C9: 126.3
C7-C9-C10: 118.8
C9-C10-N11: 126.1